Bond lengths and angles of N[C@H]1C[C@H](Br)OC1=O (calculated, gas phase, atoms numbered as in the SMILES, hydrogens last)

bond: length (Å)
N1-C2: 1.443
C2-C3: 1.519
C3-C4: 1.518
C4-Br5: 1.962
C4-O6: 1.406
O6-C7: 1.374
C7=O8: 1.191
C7-C2: 1.527
N1-H9: 1.012
N1-H10: 1.013
C2-H11: 1.092
C3-H12: 1.084
C3-H13: 1.093
C4-H14: 1.082

angle: value (degrees)
N1-C2-C3: 114.4
N1-C2-C7: 115.5
C3-C2-C7: 101.7
C2-C3-C4: 101.7
C3-C4-Br5: 110.7
C3-C4-O6: 106.3
Br5-C4-O6: 109.7
C4-O6-C7: 109.7
O6-C7-O8: 122.1
O6-C7-C2: 109.3
O8-C7-C2: 128.6